Enthalpies of isomers (calculated, isolated molecules, 298.15 K):

**C9H8N2O4 (±0.2 kcal/mol)**

| isomer | relative enthalpy (kcal/mol) |
| --- | --- |
| O=C(CO)/N=C/c1ccc([N+](=O)[O-])cc1 | 0.0 |
| O=C(CO)/N=C\c1ccc([N+](=O)[O-])cc1 | 3.6 |

**C12H22BFO3 (±0.3 kcal/mol)**

| isomer | relative enthalpy (kcal/mol) |
| --- | --- |
| OB(O)[C@]1(CC2CCOCC2)CCCC[C@H]1F | 0.0 |
| OB(O)[C@]1(CC2CCOCC2)CCCC[C@@H]1F | 0.9 |

**C10H12N6O5S (±0.9 kcal/mol)**

| isomer | relative enthalpy (kcal/mol) |
| --- | --- |
| N[C@H](COC(=O)OC(=O)c1ncns1)N(CO)c1ncc[nH]1 | 0.0 |
| CNc1conc1C(=O)Oc1ccnnc1[C@H](N)S(N)(=O)=O | 67.1 |
| CS(=O)(=O)c1n[nH]nc1[C@](O)(NN)C(=O)/C=C/c1cocn1 | 78.8 |

**C11H9NOS (±0.2 kcal/mol)**

| isomer | relative enthalpy (kcal/mol) |
| --- | --- |
| C(=C/c1ccco1)/C=N/c1cccs1 | 0.0 |
| C(=C\c1ccco1)/C=N/c1cccs1 | 0.9 |
| C(/C=C/c1ccco1)=N/c1cccs1 | 2.7 |
| C(=C/c1ccco1)/C=N\c1cccs1 | 5.2 |

**C17H22N2O4 (±0.3 kcal/mol)**

| isomer | relative enthalpy (kcal/mol) |
| --- | --- |
| COC(=O)CCO[C@]1(C#N)CCCC[C@@H]1Oc1cccc(C)n1 | 0.0 |
| COC(=O)CCO[C@]1(C#N)CCCC[C@H]1Oc1cccc(C)n1 | 0.2 |

**C7H11NS2 (±0.5 kcal/mol)**

| isomer | relative enthalpy (kcal/mol) |
| --- | --- |
| CC(C)(C)c1csc(S)n1 | 0.0 |
| CSc1nc(C(C)C)cs1 | 2.0 |
| CSc1ccc(N(C)C)s1 | 21.5 |

**C6H11BrN2O2 (±0.5 kcal/mol)**

| isomer | relative enthalpy (kcal/mol) |
| --- | --- |
| CC(=O)NCC[C@H](Br)C(N)=O | 0.0 |
| CC(=O)NCC(=O)N(C)CBr | 11.5 |
| CC(=O)NCN(C)C(=O)CBr | 12.7 |
| NC[C@H](CC=O)C(=O)NCBr | 23.5 |
| COC(=O)N1CCN(Br)CC1 | 43.4 |

**C17H26N2O2S (±0.9 kcal/mol)**

| isomer | relative enthalpy (kcal/mol) |
| --- | --- |
| N#C[C@]1(C(=O)NC2CCCCCC2)CC[C@@H]2COCS[C@H]2C1 | 0.0 |
| C[C@H]1CCCCc2c(ccnc2N(C)CS(=O)(=O)C2CC2)C1 | 35.6 |